Effects of one substituent (computed, gas phase, 298.15 K, machine-learned potential, ±0.02 eV)

Bond dissociation enthalpy

substituent,molecule,product,bond dissociation enthalpy (eV)
ethynyl,C#CCNC(=O)OCCc1ccccc1,C#CC[NH] + O=[C]OCCc1ccccc1,4.394
fluoro,O=C(NCF)OCCc1ccccc1,O=[C]OCCc1ccccc1 + [NH]CF,4.397
bromo,O=C(NCBr)OCCc1ccccc1,O=[C]OCCc1ccccc1 + [NH]CBr,4.402
chloro,O=C(NCCl)OCCc1ccccc1,O=[C]OCCc1ccccc1 + [NH]CCl,4.406
methyl,CCNC(=O)OCCc1ccccc1,CC[NH] + O=[C]OCCc1ccccc1,4.416
ethyl,CCCNC(=O)OCCc1ccccc1,CCC[NH] + O=[C]OCCc1ccccc1,4.417
methoxycarbonyl,COC(=O)CNC(=O)OCCc1ccccc1,COC(=O)C[NH] + O=[C]OCCc1ccccc1,4.424
tert-butyl,CC(C)(C)CNC(=O)OCCc1ccccc1,CC(C)(C)C[NH] + O=[C]OCCc1ccccc1,4.427
vinyl,C=CCNC(=O)OCCc1ccccc1,C=CC[NH] + O=[C]OCCc1ccccc1,4.430
amino,NCNC(=O)OCCc1ccccc1,[NH]CN + O=[C]OCCc1ccccc1,4.436
carboxy,O=C(O)CNC(=O)OCCc1ccccc1,[NH]CC(=O)O + O=[C]OCCc1ccccc1,4.436
mercapto,O=C(NCS)OCCc1ccccc1,O=[C]OCCc1ccccc1 + [NH]CS,4.440
cyclopropyl,O=C(NCC1CC1)OCCc1ccccc1,O=[C]OCCc1ccccc1 + [NH]CC1CC1,4.443
acetyl,CC(=O)CNC(=O)OCCc1ccccc1,CC(=O)C[NH] + O=[C]OCCc1ccccc1,4.445
cyano,N#CCNC(=O)OCCc1ccccc1,N#CC[NH] + O=[C]OCCc1ccccc1,4.448
methylthio,CSCNC(=O)OCCc1ccccc1,CSC[NH] + O=[C]OCCc1ccccc1,4.463
trifluoromethyl,O=C(NCC(F)(F)F)OCCc1ccccc1,O=[C]OCCc1ccccc1 + [NH]CC(F)(F)F,4.465
methylsulfonyl,CS(=O)(=O)CNC(=O)OCCc1ccccc1,CS(=O)(=O)C[NH] + O=[C]OCCc1ccccc1,4.469
hydroxy,O=C(NCO)OCCc1ccccc1,O=[C]OCCc1ccccc1 + [NH]CO,4.494
acetamido,CC(=O)NCNC(=O)OCCc1ccccc1,CC(=O)NC[NH] + O=[C]OCCc1ccccc1,4.525

substituent,molecule,product,bond dissociation enthalpy (eV)
tert-butyl,CCc1cccc(C(C)(C)C)c1,CCc1cc[c]c(C(C)(C)C)c1 + [H],4.835
dimethylphosphino,CCc1cccc(P(C)C)c1,CCc1cc[c]c(P(C)C)c1 + [H],4.839
acetyl,CCc1cccc(C(C)=O)c1,CCc1cc[c]c(C(C)=O)c1 + [H],4.860
vinyl,C=Cc1cccc(CC)c1,C=Cc1[c]ccc(CC)c1 + [H],4.874
H,ethylbenzene (CCc1ccccc1),CCc1cc[c]cc1 + [H],4.895
methylsulfinyl,CCc1cccc(S(C)=O)c1,CCc1cc[c]c(S(C)=O)c1 + [H],4.900
acetamido,CCc1cccc(NC(C)=O)c1,CCc1cc[c]c(NC(C)=O)c1 + [H],4.908
chloromethyl,CCc1cccc(CCl)c1,CCc1cc[c]c(CCl)c1 + [H],4.916
amino,CCc1cccc(N)c1,CCc1cc[c]c(N)c1 + [H],4.919
hydroxy,CCc1cccc(O)c1,CCc1cc[c]c(O)c1 + [H],4.922
formyl,CCc1cccc(C=O)c1,CCc1cc[c]c(C=O)c1 + [H],4.924
carboxy,CCc1cccc(C(=O)O)c1,CCc1cc[c]c(C(=O)O)c1 + [H],4.946
acetoxy,CCc1cccc(OC(C)=O)c1,CCc1cc[c]c(OC(C)=O)c1 + [H],4.951
fluoro,CCc1cccc(F)c1,CCc1cc[c]c(F)c1 + [H],5.005

Exchange of bromine for chlorine with Cl

substituent,molecule,product,reaction enthalpy (eV)
propargyl,C#CCCC(Br)CC#C,C#CCCC(Cl)CC#C + Br,0.079
methyl,C#CCCC(C)Br,C#CCCC(C)Cl + Br,0.080
difluoromethyl,C#CCCC(Br)C(F)F,C#CCCC(Cl)C(F)F + Br,0.084
H,C#CCCCBr,C#CCCCCl + Br,0.094
4-(trifluoromethyl)phenyl,C#CCCC(Br)c1ccc(C(F)(F)F)cc1,C#CCCC(Cl)c1ccc(C(F)(F)F)cc1 + Br,0.094
methylthio,C#CCCC(Br)SC,C#CCCC(Cl)SC + Br,0.096
phenyl,C#CCCC(Br)c1ccccc1,C#CCCC(Cl)c1ccccc1 + Br,0.096
2-furyl,C#CCCC(Br)c1ccco1,C#CCCC(Cl)c1ccco1 + Br,0.109
fluoromethyl,C#CCCC(Br)CF,C#CCCC(Cl)CF + Br,0.119